**Bonds broken and formed (calculated, gas phase, 298.15 K, bond dissociation enthalpies in kcal/mol, machine-learned potential, ±0.6 kcal/mol)**

COC(=O)C(O)C(=O)OCS + OO -> OOCS + COC(=O)C(O)C(=O)O
Broken: O-C in COC(=O)C(O)C(=O)OCS 99.0, O-O in OO 50.1
Formed: O-O in OOCS 44.7, C-O in COC(=O)C(O)C(=O)O 109.4
ΔH = 149.1 - 154.1 = -5.0 kcal/mol